**Conformers of CC(=O)/C=C/C=C/C=C\[N+](=O)[O-] (calculated, isolated molecules, atoms numbered as in the SMILES, hydrogens last, machine-learned potential, ±0.1 kcal/mol)**

conformer	shape	energy above the lowest (kcal/mol)
1	C1-C2-C4-C5 0°; C4-C5-C6-C7 -180°; C6-C7-C8-C9 -180°; C8-C9-N10-O11 4°	0.00
2	C1-C2-C4-C5 -179°; C4-C5-C6-C7 -180°; C6-C7-C8-C9 180°; C8-C9-N10-O11 0°	0.50
3	C1-C2-C4-C5 180°; C4-C5-C6-C7 21°; C6-C7-C8-C9 179°; C8-C9-N10-O11 -1°	3.14
4	C1-C2-C4-C5 0°; C4-C5-C6-C7 21°; C6-C7-C8-C9 -179°; C8-C9-N10-O11 -2°	3.47
5	C1-C2-C4-C5 1°; C4-C5-C6-C7 -179°; C6-C7-C8-C9 36°; C8-C9-N10-O11 -145°	6.49